Calculated bond strengths of O=C(Nc1ccnnc1)C1CCCCOC1 (isolated molecules, 298.15 K, ±3 kJ/mol)

| bond | radicals formed | bond dissociation enthalpy (kJ/mol) |
| --- | --- | --- |
| C-C | O=[C]Nc1ccnnc1 + [CH]1CCCCOC1 | 355 |
| C-N | O=[C]C1CCCCOC1 + [NH]c1ccnnc1 | 365 |
| C-H | O=C(Nc1ccnnc1)[C]1CCCCOC1 + hydrogen atom ([H]) | 374 |
| C-H | O=C(Nc1ccnnc1)C1CCC[CH]OC1 + hydrogen atom ([H]) | 386 |
| C-H | O=C(Nc1ccnnc1)C1[CH]OCCCC1 + hydrogen atom ([H]) | 395 |
| C-H | O=C(Nc1ccnnc1)C1C[CH]CCOC1 + hydrogen atom ([H]) | 397 |
| C-H | O=C(Nc1ccnnc1)C1CC[CH]COC1 + hydrogen atom ([H]) | 404 |
| C-H | O=C(Nc1ccnnc1)C1[CH]CCCOC1 + hydrogen atom ([H]) | 406 |
| N-H | O=C([N]c1ccnnc1)C1CCCCOC1 + hydrogen atom ([H]) | 424 |
| C-H | O=C(Nc1c[c]nnc1)C1CCCCOC1 + hydrogen atom ([H]) | 443 |
| C-H | O=C(Nc1[c]nncc1)C1CCCCOC1 + hydrogen atom ([H]) | 448 |
| C-H | O=C(Nc1[c]cnnc1)C1CCCCOC1 + hydrogen atom ([H]) | 461 |
| C-N | [NH]C(=O)C1CCCCOC1 + [c]1ccnnc1 | 462 |